Computed bond lengths and angles (gas phase, atoms numbered as in the SMILES, hydrogens last)

**NC(=O)c1cccc(C(=O)OCC2CC2)c1**

{"bond": "N1-C2", "length_angstrom": 1.362}
{"bond": "C2=O3", "length_angstrom": 1.217}
{"bond": "C2-C4", "length_angstrom": 1.498}
{"bond": "C4:C5", "length_angstrom": 1.395}
{"bond": "C5:C6", "length_angstrom": 1.388}
{"bond": "C6:C7", "length_angstrom": 1.391}
{"bond": "C7:C8", "length_angstrom": 1.393}
{"bond": "C8-C9", "length_angstrom": 1.488}
{"bond": "C9=O10", "length_angstrom": 1.208}
{"bond": "C9-O11", "length_angstrom": 1.340}
{"bond": "O11-C12", "length_angstrom": 1.444}
{"bond": "C12-C13", "length_angstrom": 1.493}
{"bond": "C13-C14", "length_angstrom": 1.502}
{"bond": "C14-C15", "length_angstrom": 1.502}
{"bond": "C8:C16", "length_angstrom": 1.393}
{"bond": "C16:C4", "length_angstrom": 1.390}
{"bond": "C15-C13", "length_angstrom": 1.504}

{"angle": "N1-C2-O3", "value_degrees": 122.1}
{"angle": "N1-C2-C4", "value_degrees": 116.4}
{"angle": "O3-C2-C4", "value_degrees": 121.5}
{"angle": "C2-C4-C5", "value_degrees": 117.3}
{"angle": "C2-C4-C16", "value_degrees": 123.2}
{"angle": "C5-C4-C16", "value_degrees": 119.5}
{"angle": "C4-C5-C6", "value_degrees": 120.3}
{"angle": "C5-C6-C7", "value_degrees": 120.2}
{"angle": "C6-C7-C8", "value_degrees": 119.6}
{"angle": "C7-C8-C9", "value_degrees": 122.4}
{"angle": "C7-C8-C16", "value_degrees": 120.1}
{"angle": "C9-C8-C16", "value_degrees": 117.5}
{"angle": "C8-C9-O10", "value_degrees": 123.5}
{"angle": "C8-C9-O11", "value_degrees": 112.1}

**CS(=O)(=O)c1ccc2c(ccn2C(F)F)c1**

{"bond": "C1-S2", "length_angstrom": 1.768}
{"bond": "S2=O3", "length_angstrom": 1.433}
{"bond": "S2=O4", "length_angstrom": 1.434}
{"bond": "S2-C5", "length_angstrom": 1.762}
{"bond": "C5:C6", "length_angstrom": 1.406}
{"bond": "C6:C7", "length_angstrom": 1.382}
{"bond": "C7:C8", "length_angstrom": 1.395}
{"bond": "C8:C9", "length_angstrom": 1.410}
{"bond": "C9:C10", "length_angstrom": 1.436}
{"bond": "C10:C11", "length_angstrom": 1.358}
{"bond": "C11:N12", "length_angstrom": 1.389}
{"bond": "N12-C13", "length_angstrom": 1.407}
{"bond": "C13-F14", "length_angstrom": 1.352}
{"bond": "C13-F15", "length_angstrom": 1.352}
{"bond": "C9:C16", "length_angstrom": 1.397}
{"bond": "C16:C5", "length_angstrom": 1.384}
{"bond": "N12:C8", "length_angstrom": 1.383}

{"angle": "C1-S2-O3", "value_degrees": 107.4}
{"angle": "C1-S2-O4", "value_degrees": 107.5}
{"angle": "C1-S2-C5", "value_degrees": 103.5}
{"angle": "O3-S2-O4", "value_degrees": 120.7}
{"angle": "O3-S2-C5", "value_degrees": 108.2}
{"angle": "O4-S2-C5", "value_degrees": 108.1}
{"angle": "S2-C5-C6", "value_degrees": 118.7}
{"angle": "S2-C5-C16", "value_degrees": 118.7}
{"angle": "C6-C5-C16", "value_degrees": 122.6}
{"angle": "C5-C6-C7", "value_degrees": 120.4}
{"angle": "C6-C7-C8", "value_degrees": 117.1}
{"angle": "C7-C8-C9", "value_degrees": 123.0}
{"angle": "C7-C8-N12", "value_degrees": 129.9}
{"angle": "C9-C8-N12", "value_degrees": 107.1}

**CCC=C=CC(C)(C)C**

{"bond": "C1-C2", "length_angstrom": 1.519}
{"bond": "C2-C3", "length_angstrom": 1.507}
{"bond": "C3=C4", "length_angstrom": 1.309}
{"bond": "C4=C5", "length_angstrom": 1.309}
{"bond": "C5-C6", "length_angstrom": 1.515}
{"bond": "C6-C7", "length_angstrom": 1.523}
{"bond": "C6-C8", "length_angstrom": 1.530}
{"bond": "C6-C9", "length_angstrom": 1.530}

{"angle": "C1-C2-C3", "value_degrees": 113.9}
{"angle": "C2-C3-C4", "value_degrees": 124.5}
{"angle": "C3-C4-C5", "value_degrees": 178.9}
{"angle": "C4-C5-C6", "value_degrees": 125.5}
{"angle": "C5-C6-C7", "value_degrees": 111.4}
{"angle": "C5-C6-C8", "value_degrees": 108.5}
{"angle": "C5-C6-C9", "value_degrees": 108.3}
{"angle": "C7-C6-C8", "value_degrees": 109.7}
{"angle": "C7-C6-C9", "value_degrees": 109.7}
{"angle": "C8-C6-C9", "value_degrees": 109.2}